Conformers (calculated, gas phase, atoms numbered as in the SMILES, hydrogens last, ±0.4 kJ/mol)

C=C[C@@H]1CCCN[C@@]1(CNc1ccccc1)C[C@@H](C)O

conformer: shape | relative energy (kJ/mol)
1: C1-C2-C3-C4 -120°; N7-C8-C9-N10 166°; C8-C9-N10-C11 134°; C9-N10-C11-C12 -29°; N7-C8-C17-C18 -63°; C2 on C3 equatorial; C9 on C8 axial; C17 on C8 equatorial; hydrogen bond N10-H···O20 2.11 Å | 0.0
2: C1-C2-C3-C4 7°; N7-C8-C9-N10 178°; C8-C9-N10-C11 159°; C9-N10-C11-C12 152°; N7-C8-C17-C18 -63°; C2 on C3 axial; C9 on C8 equatorial; C17 on C8 axial; hydrogen bond N10-H···O20 2.21 Å | 1.3
3: C1-C2-C3-C4 6°; N7-C8-C9-N10 39°; C8-C9-N10-C11 173°; C9-N10-C11-C12 18°; N7-C8-C17-C18 -75°; C2 on C3 equatorial; C9 on C8 axial; C17 on C8 equatorial; hydrogen bond N7-H···O20 2.28 Å; hydrogen bond N10-H···O20 2.06 Å | 5.8
4: C1-C2-C3-C4 -129°; N7-C8-C9-N10 160°; C8-C9-N10-C11 157°; C9-N10-C11-C12 22°; N7-C8-C17-C18 -70°; C2 on C3 equatorial; C9 on C8 axial; C17 on C8 equatorial | 7.8
5: C1-C2-C3-C4 -109°; N7-C8-C9-N10 -178°; C8-C9-N10-C11 -177°; C9-N10-C11-C12 -166°; N7-C8-C17-C18 -77°; C2 on C3 axial; C9 on C8 equatorial; C17 on C8 axial | 8.3

C=C[C@@H]1CCCN[C@]1(CNc1ccccc1)C[C@@H](C)O

1: C1-C2-C3-C4 31°; N7-C8-C9-N10 -164°; C8-C9-N10-C11 -170°; C9-N10-C11-C12 163°; N7-C8-C17-C18 62°; C2 on C3 equatorial; C9 on C8 equatorial; C17 on C8 axial; hydrogen bond O20-H···N7 1.94 Å | 0.0
2: C1-C2-C3-C4 132°; N7-C8-C9-N10 50°; C8-C9-N10-C11 119°; C9-N10-C11-C12 153°; N7-C8-C17-C18 63°; C2 on C3 equatorial; C9 on C8 equatorial; C17 on C8 axial; hydrogen bond O20-H···N7 1.88 Å | 6.6
3: C1-C2-C3-C4 3°; N7-C8-C9-N10 -35°; C8-C9-N10-C11 177°; C9-N10-C11-C12 22°; N7-C8-C17-C18 75°; hydrogen bond N7-H···O20 2.25 Å | 14.0
4: C1-C2-C3-C4 -119°; N7-C8-C9-N10 58°; C8-C9-N10-C11 -169°; C9-N10-C11-C12 16°; N7-C8-C17-C18 32°; C2 on C3 equatorial; C9 on C8 equatorial; C17 on C8 axial | 16.4
5: C1-C2-C3-C4 -121°; N7-C8-C9-N10 -40°; C8-C9-N10-C11 174°; C9-N10-C11-C12 20°; N7-C8-C17-C18 64°; hydrogen bond N7-H···O20 2.02 Å; hydrogen bond N10-H···N7 2.17 Å | 19.8

C=C[C@@H]1CCCN[C@]1(CNc1ccccc1)C[C@H](C)O

1: C1-C2-C3-C4 -104°; N7-C8-C9-N10 -170°; C8-C9-N10-C11 -130°; C9-N10-C11-C12 -159°; N7-C8-C17-C18 57°; C2 on C3 equatorial; C9 on C8 equatorial; C17 on C8 axial; hydrogen bond N10-H···O20 2.17 Å | 0.0
2: C1-C2-C3-C4 -101°; N7-C8-C9-N10 -50°; C8-C9-N10-C11 169°; C9-N10-C11-C12 168°; N7-C8-C17-C18 -50°; C2 on C3 axial; C9 on C8 axial; C17 on C8 equatorial; hydrogen bond O20-H···N7 1.93 Å | 2.0
3: C1-C2-C3-C4 11°; N7-C8-C9-N10 57°; C8-C9-N10-C11 103°; C9-N10-C11-C12 36°; N7-C8-C17-C18 136°; C2 on C3 equatorial; C9 on C8 equatorial; C17 on C8 axial | 4.9
4: C1-C2-C3-C4 88°; N7-C8-C9-N10 -177°; C8-C9-N10-C11 -162°; C9-N10-C11-C12 -160°; N7-C8-C17-C18 70°; C2 on C3 axial; C9 on C8 axial; C17 on C8 equatorial; hydrogen bond N10-H···O20 2.13 Å | 13.9
5: C1-C2-C3-C4 -122°; N7-C8-C9-N10 -172°; C8-C9-N10-C11 175°; C9-N10-C11-C12 162°; N7-C8-C17-C18 -167°; C2 on C3 equatorial; C9 on C8 equatorial; C17 on C8 axial | 16.3

C=C[C@@H]1CCCN[C@]1(O)C(=O)C1(C(C)(C)C)CCC1

1: C1-C2-C3-C4 -110°; N7-C8-O9-H31 -38°; N7-C8-C10-O11 -40°; C8-C10-C12-C13 -104°; C10-C12-C13-C14 61°; C2 on C3 axial; O9 on C8 axial; C10 on C8 equatorial | 0.0
2: C1-C2-C3-C4 -6°; N7-C8-O9-H31 -38°; N7-C8-C10-O11 -42°; C8-C10-C12-C13 -104°; C10-C12-C13-C14 -59°; C2 on C3 axial; O9 on C8 axial; C10 on C8 equatorial | 8.3
3: C1-C2-C3-C4 -122°; N7-C8-O9-H31 -40°; N7-C8-C10-O11 -52°; C8-C10-C12-C13 -98°; C10-C12-C13-C14 -57° | 11.0
4: C1-C2-C3-C4 -110°; N7-C8-O9-H31 163°; N7-C8-C10-O11 -43°; C8-C10-C12-C13 -100°; C10-C12-C13-C14 -178°; C2 on C3 axial; O9 on C8 axial; C10 on C8 equatorial | 16.3

C=C[C@@H]1CCCN[C@H]1C(C)C

1: C1-C2-C3-C4 -112°; N7-C8-C9-C10 -62°; C2 on C3 equatorial; C9 on C8 equatorial | 0.0
2: C1-C2-C3-C4 13°; N7-C8-C9-C10 -60°; C2 on C3 equatorial; C9 on C8 equatorial | 4.7
3: C1-C2-C3-C4 98°; N7-C8-C9-C10 64°; C2 on C3 equatorial; C9 on C8 equatorial | 9.2
4: C1-C2-C3-C4 -115°; N7-C8-C9-C10 -151°; C2 on C3 equatorial; C9 on C8 equatorial | 11.9
5: C1-C2-C3-C4 101°; N7-C8-C9-C10 55°; C2 on C3 equatorial; C9 on C8 equatorial | 12.0

C=C[C@@H]1CCCNC[C@@H]1OC(F)(F)F

1: C1-C2-C3-C4 -121°; C8-C9-O10-C11 99°; C9-O10-C11-F12 64° | 0.0
2: C1-C2-C3-C4 7°; C8-C9-O10-C11 102°; C9-O10-C11-F12 63° | 3.9
3: C1-C2-C3-C4 -112°; C8-C9-O10-C11 69°; C9-O10-C11-F12 47° | 7.3
4: C1-C2-C3-C4 8°; C8-C9-O10-C11 100°; C9-O10-C11-F12 -178° | 9.1
5: C1-C2-C3-C4 -18°; C8-C9-O10-C11 104°; C9-O10-C11-F12 62° | 10.4